Calculated enthalpies of isomers (isolated molecules, 298.15 K)

C11H10F2N2O2 (±0.3 kcal/mol):

{"isomer": "Nc1ccc([C@@H]2C(=O)NC(=O)[C@@H]2C(F)F)cc1", "delta_h_relative_to_the_lowest_isomer_listed_kcal_per_mol": 3.1}
{"isomer": "Nc1ccc([C@@H]2C(=O)NC(=O)[C@H]2C(F)F)cc1", "delta_h_relative_to_the_lowest_isomer_listed_kcal_per_mol": 0.0}

C9H11NO2S (±0.6 kcal/mol):

{"isomer": "C=C[C@@H](CC(=O)O)S/C=C\\CC#N", "delta_h_relative_to_the_lowest_isomer_listed_kcal_per_mol": 0.0}
{"isomer": "C[S@@](=O)CO/C=C\\c1ccncc1", "delta_h_relative_to_the_lowest_isomer_listed_kcal_per_mol": 23.3}

C7H12ClNO (±0.2 kcal/mol):

{"isomer": "CC(C)[C@@H]1C(=O)N[C@H]1CCl", "delta_h_relative_to_the_lowest_isomer_listed_kcal_per_mol": 0.0}
{"isomer": "CC(C)[C@@H]1C(=O)N[C@@H]1CCl", "delta_h_relative_to_the_lowest_isomer_listed_kcal_per_mol": 1.9}